Bonds broken and formed, computed (isolated molecules, 298.15 K, bond dissociation enthalpies in kJ/mol, machine-learned potential, ±2 kJ/mol)

COC(=O)c1ccc(NC(C)=O)nc1 + ClCl -> Cl + CC(=O)Nc1ccc(C(=O)OCCl)cn1; broken H-C in COC(=O)c1ccc(NC(C)=O)nc1 415.6, Cl-Cl in ClCl 242.0; formed H-Cl in Cl 431.1, C-Cl in CC(=O)Nc1ccc(C(=O)OCCl)cn1 338.1; ΔH 657.6 - 769.2 = -111.6 kJ/mol

COC(=O)CC#CCC(=O)O + BrBr -> COC(=O)CC#CCBr + O=C(O)Br; broken C-C in COC(=O)CC#CCC(=O)O 338.7, Br-Br in BrBr 192.5; formed C-Br in COC(=O)CC#CCBr 238.9, C-Br in O=C(O)Br 287.7; ΔH 531.2 - 526.6 = 4.6 kJ/mol